Molecules in contact (calculated, gas phase, best geometry found, against the relaxed molecules far apart, ±0.1 kcal/mol)

pair	binding energy (kcal/mol)	closest contact
C/N=C(/C)CCl with Fc1ccccc1	4.4	H···H 2.51 Å
C[N+](=O)[O-] with O=CC=O	5.7	H···O 2.49 Å
C=C/C=N/N with CC#N	5.8	H···N 2.44 Å
FCC[C@@H]1CO1 with O=c1cccc[nH]1	10.2	O···H 1.85 Å

13
C[N+](=O)[O-] and O=CC=O, binding energy 5.7 kcal/mol
C -0.883 -1.916 0.661
N -1.222 -0.696 -0.108
O -1.277 -0.790 -1.324
O -1.383 0.340 0.521
H 0.198 -1.910 0.764
H -1.214 -2.773 0.089
H -1.363 -1.842 1.628
O 1.655 0.027 0.199
C 1.608 1.231 0.139
C 0.757 1.956 -0.884
O 0.797 3.160 -0.953
H 2.186 1.888 0.808
H 0.141 1.327 -1.541

17
C=C/C=N/N and CC#N, binding energy 5.8 kcal/mol
C -0.298 2.405 1.151
C 0.356 1.793 0.155
C -0.287 0.880 -0.767
N 0.410 0.291 -1.671
N -0.276 -0.530 -2.532
H -1.357 2.247 1.303
H 0.208 3.083 1.822
H 1.415 1.956 0.001
H -1.359 0.704 -0.668
H 0.365 -1.179 -2.956
H -1.054 -1.017 -2.098
C 0.720 -1.654 1.302
C -0.480 -2.017 0.559
N -1.424 -2.290 -0.050
H 1.086 -2.513 1.858
H 1.481 -1.316 0.603
H 0.494 -0.843 1.989